# Conformers, computed (gas phase, atoms numbered as in the SMILES, hydrogens last, machine-learned potential, ±0.1 kcal/mol)

## C#CCCCCOC

conformer,shape,relative energy (kcal/mol)
1,C2-C3-C4-C5 -57°; C3-C4-C5-C6 -56°; C4-C5-C6-O7 -55°; C5-C6-O7-C8 -179°,0.00
2,C2-C3-C4-C5 63°; C3-C4-C5-C6 -179°; C4-C5-C6-O7 -61°; C5-C6-O7-C8 180°,0.08
3,C2-C3-C4-C5 179°; C3-C4-C5-C6 -179°; C4-C5-C6-O7 -64°; C5-C6-O7-C8 180°,0.51
4,C2-C3-C4-C5 63°; C3-C4-C5-C6 178°; C4-C5-C6-O7 63°; C5-C6-O7-C8 -179°,0.55
5,C2-C3-C4-C5 179°; C3-C4-C5-C6 -180°; C4-C5-C6-O7 -180°; C5-C6-O7-C8 179°,0.78

## CP(C)O/N=C(/Br)c1nn[nH]c1CCO

conformer,shape,relative energy (kcal/mol)
1,C1-P2-O4-N5 51°; P2-O4-N5-C6 -174°; N5-C6-C8-N9 136°; N11-C12-C13-C14 -63°; C12-C13-C14-O15 65°,0.00
2,C1-P2-O4-N5 51°; P2-O4-N5-C6 -175°; N5-C6-C8-N9 139°; N11-C12-C13-C14 39°; C12-C13-C14-O15 -64°; hydrogen bond N11-H···O15 2.14 Å,0.41
3,C1-P2-O4-N5 80°; P2-O4-N5-C6 -175°; N5-C6-C8-N9 134°; N11-C12-C13-C14 -55°; C12-C13-C14-O15 65°; hydrogen bond N11-H···O15 2.25 Å,2.01
4,C1-P2-O4-N5 -79°; P2-O4-N5-C6 177°; N5-C6-C8-N9 -139°; N11-C12-C13-C14 -34°; C12-C13-C14-O15 62°; hydrogen bond N11-H···O15 2.14 Å,2.56

## CP(C)O/N=C(\Br)c1nn[nH]c1CCO

conformer,shape,relative energy (kcal/mol)
1,C1-P2-O4-N5 87°; P2-O4-N5-C6 -179°; N5-C6-C8-N9 -163°; N11-C12-C13-C14 -40°; C12-C13-C14-O15 64°; hydrogen bond N11-H···O15 2.15 Å,0.00
2,C1-P2-O4-N5 52°; P2-O4-N5-C6 -174°; N5-C6-C8-N9 -159°; N11-C12-C13-C14 -31°; C12-C13-C14-O15 61°; hydrogen bond N11-H···O15 2.14 Å,0.28
3,C1-P2-O4-N5 -88°; P2-O4-N5-C6 177°; N5-C6-C8-N9 171°; N11-C12-C13-C14 -46°; C12-C13-C14-O15 64°; hydrogen bond N11-H···O15 2.16 Å,0.37
4,C1-P2-O4-N5 174°; P2-O4-N5-C6 179°; N5-C6-C8-N9 164°; N11-C12-C13-C14 31°; C12-C13-C14-O15 -61°; hydrogen bond N11-H···O15 2.14 Å,0.43
5,C1-P2-O4-N5 -89°; P2-O4-N5-C6 174°; N5-C6-C8-N9 161°; N11-C12-C13-C14 33°; C12-C13-C14-O15 -62°; hydrogen bond N11-H···O15 2.15 Å,0.44

## CCO[C@@H](C)OC[C@H](C)c1csnn1

conformer,shape,relative energy (kcal/mol)
1,C1-C2-O3-C4 -86°; C2-O3-C4-C5 169°; O3-C4-O6-C7 -62°; C4-O6-C7-C8 155°; O6-C7-C8-C9 60°,0.00
2,C1-C2-O3-C4 -175°; C2-O3-C4-C5 173°; O3-C4-O6-C7 155°; C4-O6-C7-C8 -155°; O6-C7-C8-C9 -179°,0.28
3,C1-C2-O3-C4 -75°; C2-O3-C4-C5 173°; O3-C4-O6-C7 158°; C4-O6-C7-C8 -150°; O6-C7-C8-C9 -179°,1.10
4,C1-C2-O3-C4 -166°; C2-O3-C4-C5 -56°; O3-C4-O6-C7 66°; C4-O6-C7-C8 87°; O6-C7-C8-C9 -178°,1.61
5,C1-C2-O3-C4 179°; C2-O3-C4-C5 90°; O3-C4-O6-C7 67°; C4-O6-C7-C8 176°; O6-C7-C8-C9 -61°,1.79

## N#Cc1ccc(CSC(=O)CC2CCC2)cc1

conformer,shape,relative energy (kcal/mol)
1,C5-C6-C7-S8 -103°; C6-C7-S8-C9 79°; C7-S8-C9-O10 10°; S8-C9-C11-C12 105°; C9-C11-C12-C13 -66°,0.00
2,C5-C6-C7-S8 -106°; C6-C7-S8-C9 76°; C7-S8-C9-O10 11°; S8-C9-C11-C12 85°; C9-C11-C12-C13 166°,0.24
3,C5-C6-C7-S8 92°; C6-C7-S8-C9 -88°; C7-S8-C9-O10 -1°; S8-C9-C11-C12 114°; C9-C11-C12-C13 69°,0.85
4,C5-C6-C7-S8 -93°; C6-C7-S8-C9 174°; C7-S8-C9-O10 2°; S8-C9-C11-C12 -166°; C9-C11-C12-C13 174°,2.12
5,C5-C6-C7-S8 93°; C6-C7-S8-C9 -179°; C7-S8-C9-O10 -1°; S8-C9-C11-C12 -86°; C9-C11-C12-C13 -69°,2.63

## FCC[C@@H](Cl)Cc1ccccc1

conformer,shape,relative energy (kcal/mol)
1,F1-C2-C3-C4 61°; C2-C3-C4-Cl5 64°; C3-C4-C6-C7 64°; C4-C6-C7-C8 -109°,0.00
2,F1-C2-C3-C4 61°; C2-C3-C4-Cl5 64°; C3-C4-C6-C7 173°; C4-C6-C7-C8 102°,0.43
3,F1-C2-C3-C4 175°; C2-C3-C4-Cl5 63°; C3-C4-C6-C7 66°; C4-C6-C7-C8 75°,0.89
4,F1-C2-C3-C4 172°; C2-C3-C4-Cl5 60°; C3-C4-C6-C7 172°; C4-C6-C7-C8 98°,1.49
5,F1-C2-C3-C4 -56°; C2-C3-C4-Cl5 174°; C3-C4-C6-C7 175°; C4-C6-C7-C8 102°,1.60